# Heats of reaction, calculated (gas phase, 298.15 K, from a machine-learned potential, ±3 kJ/mol)

reaction: ΔH (kJ/mol) | ΔG (kJ/mol)
- COc1cnc(N)c([N+](=O)[O-])n1 + O ⇌ COc1cnc(N)cn1 + O[N+](=O)[O-]: 129.9 | 124.0